Isomers, computed (isolated molecules, 298.15 K, ±0.3 kcal/mol)

C11H12O2S2

isomer: enthalpy above the lowest of these (kcal/mol)
- C=C[C@H](S/C=C\C(=O)OC)c1cccs1: 0.7
- C=C[C@H](S/C=C/C(=O)OC)c1cccs1: 0.0

C11H18N6O2S2

- C#C[C@](CN(C)C)(Nc1nc(O)ns1)[C@@](N)(S)NC(C)=O: 1.0
- C#C[C@](CN(C)C)(Nc1nc(O)ns1)[C@](N)(S)NC(C)=O: 0.0